# Isomers, calculated (gas phase, 298.15 K, from a machine-learned potential, ±0.008 eV)

## C7H12OS

isomer: relative enthalpy (eV)
C[C@@]12CCS[C@H]1CCO2: 0.612
C[C@@]12CCS[C@@H]1CCO2: 0.000

## C11H19BrF2

CC(C)[C@@H]1C[C@@H]1[C@](C)(CBr)CC(F)F: 0.201
CC(C)[C@@H]1C[C@H]1[C@@](C)(CBr)CC(F)F: 0.006
CC(C)[C@@H]1C[C@H]1[C@](C)(CBr)CC(F)F: 0.000
CC(C)[C@@H]1C[C@@H]1[C@@](C)(CBr)CC(F)F: 0.244

## C7H9NO

C=C(/C=C\C#N)COC: 0.047
C=C(/C=C/C#N)COC: 0.000